Deprotonation enthalpies, computed (isolated molecules, 298.15 K, from a machine-learned potential, ±0.5 kcal/mol):

O=[N+]([O-])C1CN(C2CC2)CCO1

ion formed,atom,deprotonation enthalpy (kcal/mol)
O=[N+]([O-])[C-]1CN(C2CC2)CCO1,C,359.6

COCC(O)COS(C)(=O)=O

ion formed,atom,deprotonation enthalpy (kcal/mol)
COCC([O-])COS(C)(=O)=O,O,353.3
[CH2-]S(=O)(=O)OCC(O)COC,C,354.9

NCc1ccncc1Cc1ccccc1

ion formed,atom,deprotonation enthalpy (kcal/mol)
[NH-]Cc1ccncc1Cc1ccccc1,N,380.2

COCCNC(=O)C(N)CC(C)=O

ion formed,atom,deprotonation enthalpy (kcal/mol)
COCCNC(=O)C(N)[CH-]C(C)=O,C,349.0
[CH2-]C(=O)CC(N)C(=O)NCCOC,C,353.1
COCC[N-]C(=O)C(N)CC(C)=O,N,353.8
COCCNC(=O)[C-](N)CC(C)=O,C,365.2
COCCNC(=O)C([NH-])CC(C)=O,N,372.9

O=C(CF)NCS

ion formed,atom,deprotonation enthalpy (kcal/mol)
O=C(CF)NC[S-],S,342.0
O=C(CF)[N-]CS,N,348.5
O=C([CH-]F)NCS,C,368.0